## Computed binding of pairs of molecules (isolated molecules, best geometry found, against the relaxed molecules far apart, ±0.004 eV)

| pair | binding energy (eV) | closest contact |
| --- | --- | --- |
| [C-]#[N+]CF with c1cnc[nH]1 | 0.294 | H···N 2.33 Å |